Conformers (calculated, gas phase, atoms numbered as in the SMILES, hydrogens last, from a machine-learned potential, ±0.1 kcal/mol):

C[C@H](C1CCNCC1)[C@@H]1CCCc2cnncc21:

conformer	shape	relative energy (kcal/mol)
1	C1-C2-C3-C4 61°; C1-C2-C9-C10 67°; C2 on C3 axial	0.00
2	C1-C2-C3-C4 -177°; C1-C2-C9-C10 69°; C2 on C3 equatorial	0.32
3	C1-C2-C3-C4 56°; C1-C2-C9-C10 -135°; C2 on C3 equatorial	0.79
4	C1-C2-C3-C4 -47°; C1-C2-C9-C10 -41°; C2 on C3 equatorial	1.92

C[C@H]([C@H]1CCNC[C@H]2CCCC[C@H]2C1)[C@@H]1CN[C@H]1CN:

conformer	shape	relative energy (kcal/mol)
1	C1-C2-C3-C4 75°; C1-C2-C15-C16 -59°; N17-C18-C19-N20 -62°; C18-C19-N20-H52 175°; C7 on C8 equatorial; C14 on C13 axial	0.00
2	C1-C2-C3-C4 -54°; C1-C2-C15-C16 -67°; N17-C18-C19-N20 57°; C18-C19-N20-H52 172°; C7 on C8 equatorial; C14 on C13 axial	0.09
3	C1-C2-C3-C4 -63°; C1-C2-C15-C16 -69°; N17-C18-C19-N20 -61°; C18-C19-N20-H52 57°; C7 on C8 equatorial; C14 on C13 axial	2.05
4	C1-C2-C3-C4 -57°; C1-C2-C15-C16 -66°; N17-C18-C19-N20 177°; C18-C19-N20-H52 -57°; C7 on C8 equatorial; C14 on C13 axial	2.91
5	C1-C2-C3-C4 -59°; C1-C2-C15-C16 -69°; N17-C18-C19-N20 -62°; C18-C19-N20-H52 -61°	4.13

C[C@H]([C@H]1CCNC[C@H]2CCCC[C@H]2C1)[C@@H]1CN[C@@H]1CN:

conformer	shape	relative energy (kcal/mol)
1	C1-C2-C3-C4 168°; C1-C2-C15-C16 -44°; N17-C18-C19-N20 66°; C18-C19-N20-H52 -59°; C7 on C8 axial; C14 on C13 equatorial	0.00
2	C1-C2-C3-C4 167°; C1-C2-C15-C16 -43°; N17-C18-C19-N20 -47°; C18-C19-N20-H52 178°; C7 on C8 axial; C14 on C13 equatorial	0.56
3	C1-C2-C3-C4 171°; C1-C2-C15-C16 -43°; N17-C18-C19-N20 60°; C18-C19-N20-H52 66°; C7 on C8 equatorial; C14 on C13 axial	0.87
4	C1-C2-C3-C4 -62°; C1-C2-C15-C16 26°; N17-C18-C19-N20 71°; C18-C19-N20-H52 -60°; C7 on C8 axial; C14 on C13 equatorial	2.10
5	C1-C2-C3-C4 172°; C1-C2-C15-C16 -38°; N17-C18-C19-N20 -46°; C18-C19-N20-H52 -76°; C7 on C8 equatorial; C14 on C13 axial	2.38

C[C@H]([C@H]1CCNCC[C@@H]2CSCC[C@H]21)n1nnc(S(N)(=O)=O)n1:

conformer	shape	relative energy (kcal/mol)
1	C1-C2-C3-C4 66°; C1-C2-N15-N16 -125°; N17-C18-S19-N20 66°; C18-S19-N20-H46 117°; C8 on C9 equatorial; C3 on C14 equatorial	0.00
2	C1-C2-C3-C4 65°; C1-C2-N15-N16 -125°; N17-C18-S19-N20 -56°; C18-S19-N20-H46 108°; C8 on C9 equatorial; C3 on C14 equatorial	0.07
3	C1-C2-C3-C4 68°; C1-C2-N15-N16 -125°; N17-C18-S19-N20 -65°; C18-S19-N20-H46 108°; C8 on C9 equatorial; C3 on C14 equatorial	0.10
4	C1-C2-C3-C4 60°; C1-C2-N15-N16 52°; N17-C18-S19-N20 145°; C18-S19-N20-H46 -61°; C8 on C9 equatorial; C3 on C14 equatorial	0.60
5	C1-C2-C3-C4 -61°; C1-C2-N15-N16 -150°; N17-C18-S19-N20 -3°; C18-S19-N20-H46 -65°; C8 on C9 equatorial; C3 on C14 equatorial	1.54

C[C@H]([C@@H]1CCNCC[C@H]2CSCC[C@H]21)n1nnc(S(N)(=O)=O)n1:

conformer	shape	relative energy (kcal/mol)
1	C1-C2-C3-C4 -71°; C1-C2-N15-N16 -144°; N17-C18-S19-N20 -14°; C18-S19-N20-H46 -68°; C8 on C9 axial; C3 on C14 equatorial	0.00
2	C1-C2-C3-C4 -58°; C1-C2-N15-N16 -132°; N17-C18-S19-N20 9°; C18-S19-N20-H46 109°; C8 on C9 axial; C3 on C14 equatorial	1.81
3	C1-C2-C3-C4 60°; C1-C2-N15-N16 -150°; N17-C18-S19-N20 -66°; C18-S19-N20-H46 109°; C8 on C9 axial; C3 on C14 equatorial	2.60
4	C1-C2-C3-C4 63°; C1-C2-N15-N16 -150°; N17-C18-S19-N20 -52°; C18-S19-N20-H46 107°; C8 on C9 axial; C3 on C14 equatorial	4.00
5	C1-C2-C3-C4 64°; C1-C2-N15-N16 -151°; N17-C18-S19-N20 36°; C18-S19-N20-H46 114°; C8 on C9 axial; C3 on C14 equatorial	4.01

C[C@H]([C@@H]1CCOC1)[C@H]1CCNc2nonc21:

conformer	shape	relative energy (kcal/mol)
1	C1-C2-C3-C4 180°; C1-C2-C8-C9 -68°	0.00
2	C1-C2-C3-C4 177°; C1-C2-C8-C9 75°	0.52
3	C1-C2-C3-C4 -80°; C1-C2-C8-C9 -89°	2.51
4	C1-C2-C3-C4 54°; C1-C2-C8-C9 171°	2.90